**Bond lengths and angles (calculated, gas phase, atoms numbered as in the SMILES, hydrogens last)**

**Sc1cccc(/C=C\CBr)c1**

bond: length (Å)
S1-C2: 1.763
C2:C3: 1.394
C3:C4: 1.389
C4:C5: 1.388
C5:C6: 1.398
C6-C7: 1.471
C7=C8: 1.341
C8-C9: 1.482
C9-Br10: 1.968
C6:C11: 1.397
C11:C2: 1.393
S1-H12: 1.337
C3-H13: 1.081
C4-H14: 1.081
C5-H15: 1.082
C7-H16: 1.084
C8-H17: 1.083
C9-H18: 1.084
C9-H19: 1.084
C11-H20: 1.082

angle: value (degrees)
S1-C2-C3: 118.1
S1-C2-C11: 122.1
C3-C2-C11: 119.9
C2-C3-C4: 119.6
C3-C4-C5: 120.6
C4-C5-C6: 120.2
C5-C6-C7: 119.4
C5-C6-C11: 119.1
C7-C6-C11: 121.5
C6-C7-C8: 127.2
C7-C8-C9: 125.7
C8-C9-Br10: 111.3
C6-C11-C2: 120.6

**C1CO[C@H]2C[C@H]2C1**

bond: length (Å)
C1-C2: 1.516
C2-O3: 1.419
O3-C4: 1.399
C4-C5: 1.499
C5-C6: 1.509
C6-C7: 1.511
C7-C1: 1.527
C6-C4: 1.503
C1-H8: 1.091
C1-H9: 1.091
C2-H10: 1.097
C2-H11: 1.087
C4-H12: 1.082
C5-H13: 1.079
C5-H14: 1.080
C6-H15: 1.081
C7-H16: 1.091
C7-H17: 1.093

angle: value (degrees)
C2-C1-C7: 109.3
C1-C2-O3: 110.7
C2-O3-C4: 113.9
O3-C4-C5: 117.3
O3-C4-C6: 119.9
C5-C4-C6: 60.3
C4-C5-C6: 60.0
C5-C6-C7: 121.9
C5-C6-C4: 59.7
C7-C6-C4: 119.4
C6-C7-C1: 112.1

**C1CO[C@H]2C[C@@H]2C1**

bond: length (Å)
C1-C2: 1.553
C2-O3: 1.456
O3-C4: 1.398
C4-C5: 1.502
C5-C6: 1.525
C6-C7: 1.510
C7-C1: 1.572
C6-C4: 1.477
C1-H8: 1.090
C1-H9: 1.091
C2-H10: 1.088
C2-H11: 1.093
C4-H12: 1.087
C5-H13: 1.081
C5-H14: 1.080
C6-H15: 1.084
C7-H16: 1.090
C7-H17: 1.090

angle: value (degrees)
C2-C1-C7: 114.8
C1-C2-O3: 115.5
C2-O3-C4: 104.9
O3-C4-C5: 135.6
O3-C4-C6: 112.9
C5-C4-C6: 61.6
C4-C5-C6: 58.4
C5-C6-C7: 143.4
C5-C6-C4: 60.0
C7-C6-C4: 107.9
C6-C7-C1: 101.8

**c1ccc(-c2ccncn2)cc1**

bond: length (Å)
C1:C2: 1.391
C2:C3: 1.388
C3:C4: 1.397
C4-C5: 1.479
C5:C6: 1.395
C6:C7: 1.384
C7:N8: 1.335
N8:C9: 1.332
C9:N10: 1.330
C4:C11: 1.396
C11:C12: 1.389
C12:C1: 1.390
N10:C5: 1.341
C1-H13: 1.081
C2-H14: 1.081
C3-H15: 1.080
C6-H16: 1.079
C7-H17: 1.082
C9-H18: 1.082
C11-H19: 1.081
C12-H20: 1.081

angle: value (degrees)
C2-C1-C12: 119.7
C1-C2-C3: 120.2
C2-C3-C4: 120.3
C3-C4-C5: 119.6
C3-C4-C11: 119.1
C5-C4-C11: 121.3
C4-C5-C6: 122.5
C4-C5-N10: 117.2
C6-C5-N10: 120.3
C5-C6-C7: 117.5
C6-C7-N8: 122.7
C7-N8-C9: 115.0
N8-C9-N10: 127.5
C9-N10-C5: 116.9

**C=CCS/C=C\OC(C)=O**

bond: length (Å)
C1=C2: 1.333
C2-C3: 1.490
C3-S4: 1.818
S4-C5: 1.745
C5=C6: 1.331
C6-O7: 1.380
O7-C8: 1.362
C8-C9: 1.496
C8=O10: 1.199
C1-H11: 1.082
C1-H12: 1.080
C2-H13: 1.084
C3-H14: 1.089
C3-H15: 1.090
C5-H16: 1.081
C6-H17: 1.077
C9-H18: 1.084
C9-H19: 1.087
C9-H20: 1.089

angle: value (degrees)
C1-C2-C3: 123.5
C2-C3-S4: 112.7
C3-S4-C5: 99.2
S4-C5-C6: 123.6
C5-C6-O7: 119.0
C6-O7-C8: 117.1
O7-C8-C9: 110.1
O7-C8-O10: 123.6
C9-C8-O10: 126.2

**CO[C@]1(C)C[C@]1(Cc1ncncn1)P(C)C**

bond: length (Å)
C1-O2: 1.420
O2-C3: 1.401
C3-C4: 1.507
C3-C5: 1.492
C5-C6: 1.521
C6-C7: 1.523
C7-C8: 1.502
C8:N9: 1.339
N9:C10: 1.328
C10:N11: 1.333
N11:C12: 1.329
C12:N13: 1.332
C6-P14: 1.854
P14-C15: 1.834
P14-C16: 1.840
C6-C3: 1.517
N13:C8: 1.336
C1-H17: 1.092
C1-H18: 1.087
C1-H19: 1.092
C4-H20: 1.087
C4-H21: 1.088
C4-H22: 1.090
C5-H23: 1.079
C5-H24: 1.082
C7-H25: 1.089
C7-H26: 1.090
C10-H27: 1.082
C12-H28: 1.082
C15-H29: 1.090
C15-H30: 1.091
C15-H31: 1.086
C16-H32: 1.090
C16-H33: 1.088
C16-H34: 1.092

angle: value (degrees)
C1-O2-C3: 112.9
O2-C3-C4: 113.8
O2-C3-C5: 113.7
O2-C3-C6: 115.8
C4-C3-C5: 119.8
C4-C3-C6: 122.6
C5-C3-C6: 60.7
C3-C5-C6: 60.4
C5-C6-C7: 117.5
C5-C6-P14: 121.1
C5-C6-C3: 58.8
C7-C6-P14: 111.9
C7-C6-C3: 118.8
P14-C6-C3: 119.4